**Calculated conformers (gas phase, atoms numbered as in the SMILES, hydrogens last, ±0.004 eV)**

CC(=O)Oc1cnc(C=O)nc1:

conformer	shape	relative energy (eV)
1	C1-C2-O4-C5 -180°; C2-O4-C5-C6 -50°; N7-C8-C9-O10 180°	0.000
2	C1-C2-O4-C5 1°; C2-O4-C5-C6 -95°; N7-C8-C9-O10 178°	0.234

CC(=O)Oc1cnc(OC(C)=O)nc1:

conformer	shape	relative energy (eV)
1	C1-C2-O4-C5 -178°; C2-O4-C5-C6 128°; N7-C8-O9-C10 93°; C8-O9-C10-C11 180°	0.000
2	C1-C2-O4-C5 -179°; C2-O4-C5-C6 129°; N7-C8-O9-C10 -93°; C8-O9-C10-C11 -179°	0.011
3	C1-C2-O4-C5 179°; C2-O4-C5-C6 -127°; N7-C8-O9-C10 141°; C8-O9-C10-C11 -29°	0.152
4	C1-C2-O4-C5 -177°; C2-O4-C5-C6 130°; N7-C8-O9-C10 142°; C8-O9-C10-C11 -28°	0.166
5	C1-C2-O4-C5 -180°; C2-O4-C5-C6 -59°; N7-C8-O9-C10 -144°; C8-O9-C10-C11 29°	0.169

CC(=O)Oc1cnc(S(C)(=O)=O)nc1:

conformer	shape	relative energy (eV)
1	C1-C2-O4-C5 -179°; C2-O4-C5-C6 134°; N7-C8-S9-C10 -174°	0.000
2	C1-C2-O4-C5 180°; C2-O4-C5-C6 56°; N7-C8-S9-C10 -176°	0.009
3	C1-C2-O4-C5 -1°; C2-O4-C5-C6 -89°; N7-C8-S9-C10 -174°	0.242